Calculated conformers (gas phase, atoms numbered as in the SMILES, hydrogens last, machine-learned potential, ±0.1 kcal/mol):

**C=CCOC/C=C/c1ccc(OC)cc1**

{"conformer": "1", "shape": "C1-C2-C3-O4 -1°; C2-C3-O4-C5 177°; C3-O4-C5-C6 69°; O4-C5-C6-C7 -123°; C6-C7-C8-C9 -175°", "delta_e_kcal_per_mol": 0.00}
{"conformer": "2", "shape": "C1-C2-C3-O4 -1°; C2-C3-O4-C5 -179°; C3-O4-C5-C6 177°; O4-C5-C6-C7 122°; C6-C7-C8-C9 2°", "delta_e_kcal_per_mol": 0.47}
{"conformer": "3", "shape": "C1-C2-C3-O4 -4°; C2-C3-O4-C5 165°; C3-O4-C5-C6 -81°; O4-C5-C6-C7 -8°; C6-C7-C8-C9 -178°", "delta_e_kcal_per_mol": 0.48}
{"conformer": "4", "shape": "C1-C2-C3-O4 128°; C2-C3-O4-C5 -69°; C3-O4-C5-C6 -176°; O4-C5-C6-C7 2°; C6-C7-C8-C9 10°", "delta_e_kcal_per_mol": 0.52}
{"conformer": "5", "shape": "C1-C2-C3-O4 -8°; C2-C3-O4-C5 -82°; C3-O4-C5-C6 172°; O4-C5-C6-C7 -1°; C6-C7-C8-C9 16°", "delta_e_kcal_per_mol": 0.95}

**C=CCOC/C=C\c1ccc(OC)cc1**

{"conformer": "1", "shape": "C1-C2-C3-O4 -118°; C2-C3-O4-C5 73°; C3-O4-C5-C6 77°; O4-C5-C6-C7 -114°; C6-C7-C8-C9 135°", "delta_e_kcal_per_mol": 0.00}
{"conformer": "2", "shape": "C1-C2-C3-O4 -117°; C2-C3-O4-C5 74°; C3-O4-C5-C6 76°; O4-C5-C6-C7 -116°; C6-C7-C8-C9 135°", "delta_e_kcal_per_mol": 0.00}
{"conformer": "3", "shape": "C1-C2-C3-O4 0°; C2-C3-O4-C5 -179°; C3-O4-C5-C6 179°; O4-C5-C6-C7 -93°; C6-C7-C8-C9 -145°", "delta_e_kcal_per_mol": 0.47}
{"conformer": "4", "shape": "C1-C2-C3-O4 1°; C2-C3-O4-C5 -179°; C3-O4-C5-C6 -178°; O4-C5-C6-C7 93°; C6-C7-C8-C9 -35°", "delta_e_kcal_per_mol": 0.60}
{"conformer": "5", "shape": "C1-C2-C3-O4 -127°; C2-C3-O4-C5 69°; C3-O4-C5-C6 179°; O4-C5-C6-C7 -96°; C6-C7-C8-C9 37°", "delta_e_kcal_per_mol": 0.87}

**CNc1cc([N+](=O)[O-])cc([P@](C)CO)c1**

{"conformer": "1", "shape": "C1-N2-C3-C4 -166°; C4-C5-N6-O7 179°; C9-C10-P11-C12 2°; C10-P11-C13-O14 54°; P11-C13-O14-H27 -56°", "delta_e_kcal_per_mol": 0.00}
{"conformer": "2", "shape": "C1-N2-C3-C4 15°; C4-C5-N6-O7 -1°; C9-C10-P11-C12 8°; C10-P11-C13-O14 54°; P11-C13-O14-H27 -56°", "delta_e_kcal_per_mol": 0.03}
{"conformer": "3", "shape": "C1-N2-C3-C4 15°; C4-C5-N6-O7 -3°; C9-C10-P11-C12 179°; C10-P11-C13-O14 54°; P11-C13-O14-H27 -61°", "delta_e_kcal_per_mol": 0.04}
{"conformer": "4", "shape": "C1-N2-C3-C4 -166°; C4-C5-N6-O7 180°; C9-C10-P11-C12 -173°; C10-P11-C13-O14 53°; P11-C13-O14-H27 -59°", "delta_e_kcal_per_mol": 0.25}
{"conformer": "5", "shape": "C1-N2-C3-C4 15°; C4-C5-N6-O7 1°; C9-C10-P11-C12 -53°; C10-P11-C13-O14 -82°; P11-C13-O14-H27 -51°", "delta_e_kcal_per_mol": 1.25}